# Computed conformers (gas phase, atoms numbered as in the SMILES, hydrogens last, ±0.004 eV)

## CC(=O)CCNC(=O)[C@@H](N)c1cccs1

conformer: shape | ΔE (eV)
- 1: C1-C2-C4-C5 175°; C2-C4-C5-N6 -65°; C4-C5-N6-C7 -77°; C5-N6-C7-O8 -1°; N6-C7-C9-N10 -24° | 0.000
- 2: C1-C2-C4-C5 -172°; C2-C4-C5-N6 64°; C4-C5-N6-C7 84°; C5-N6-C7-O8 2°; N6-C7-C9-N10 3° | 0.043
- 3: C1-C2-C4-C5 96°; C2-C4-C5-N6 -174°; C4-C5-N6-C7 78°; C5-N6-C7-O8 7°; N6-C7-C9-N10 -21° | 0.085
- 4: C1-C2-C4-C5 -173°; C2-C4-C5-N6 63°; C4-C5-N6-C7 76°; C5-N6-C7-O8 12°; N6-C7-C9-N10 -23° | 0.109
- 5: C1-C2-C4-C5 117°; C2-C4-C5-N6 63°; C4-C5-N6-C7 167°; C5-N6-C7-O8 -10°; N6-C7-C9-N10 157°; hydrogen bond N6-H···O3 2.10 Å; hydrogen bond N10-H···O8 2.18 Å | 0.135

## N#CCCO/C=C/C(F)F

- 1: C2-C3-C4-O5 -66°; C3-C4-O5-C6 179°; C4-O5-C6-C7 1°; C6-C7-C8-F9 121° | 0.000
- 2: C2-C3-C4-O5 180°; C3-C4-O5-C6 -180°; C4-O5-C6-C7 1°; C6-C7-C8-F9 5° | 0.023
- 3: C2-C3-C4-O5 179°; C3-C4-O5-C6 80°; C4-O5-C6-C7 1°; C6-C7-C8-F9 121° | 0.033
- 4: C2-C3-C4-O5 -66°; C3-C4-O5-C6 179°; C4-O5-C6-C7 1°; C6-C7-C8-F9 2° | 0.050
- 5: C2-C3-C4-O5 63°; C3-C4-O5-C6 78°; C4-O5-C6-C7 2°; C6-C7-C8-F9 122° | 0.050

## N#CCCO/C=C\C(F)F

- 1: C2-C3-C4-O5 180°; C3-C4-O5-C6 -180°; C4-O5-C6-C7 180°; C6-C7-C8-F9 122° | 0.000
- 2: C2-C3-C4-O5 179°; C3-C4-O5-C6 79°; C4-O5-C6-C7 -162°; C6-C7-C8-F9 124° | 0.003
- 3: C2-C3-C4-O5 179°; C3-C4-O5-C6 80°; C4-O5-C6-C7 -160°; C6-C7-C8-F9 117° | 0.004
- 4: C2-C3-C4-O5 -65°; C3-C4-O5-C6 176°; C4-O5-C6-C7 173°; C6-C7-C8-F9 130° | 0.020
- 5: C2-C3-C4-O5 59°; C3-C4-O5-C6 75°; C4-O5-C6-C7 -150°; C6-C7-C8-F9 130° | 0.024

## CSCOC(=O)[C@@H](O)CN

- 1: C1-S2-C3-O4 70°; S2-C3-O4-C5 178°; C3-O4-C5-O6 -1°; O4-C5-C7-O8 174°; C5-C7-O8-H17 7°; hydrogen bond O8-H···O6 2.06 Å | 0.000
- 2: C1-S2-C3-O4 90°; S2-C3-O4-C5 -90°; C3-O4-C5-O6 -1°; O4-C5-C7-O8 147°; C5-C7-O8-H17 81°; hydrogen bond O8-H···N10 2.15 Å | 0.003
- 3: C1-S2-C3-O4 -70°; S2-C3-O4-C5 178°; C3-O4-C5-O6 0°; O4-C5-C7-O8 175°; C5-C7-O8-H17 7°; hydrogen bond O8-H···O6 2.05 Å | 0.006
- 4: C1-S2-C3-O4 -68°; S2-C3-O4-C5 171°; C3-O4-C5-O6 6°; O4-C5-C7-O8 70°; C5-C7-O8-H17 89°; hydrogen bond O8-H···N10 2.09 Å | 0.011
- 5: C1-S2-C3-O4 67°; S2-C3-O4-C5 180°; C3-O4-C5-O6 -4°; O4-C5-C7-O8 -22°; C5-C7-O8-H17 84°; hydrogen bond O8-H···N10 2.17 Å | 0.042

## NN[C@]1(C(=O)Oc2ccnnn2)CC[C@@H](NO)CC1

- 1: H20-N1-N2-C3 155°; N1-N2-C3-C4 60°; N2-C3-C4-O5 20°; C3-C4-O6-C7 175°; C4-O6-C7-C8 115°; N2 on C3 axial; C4 on C3 equatorial; N16 on C15 axial | 0.000
- 2: H20-N1-N2-C3 147°; N1-N2-C3-C4 50°; N2-C3-C4-O5 -143°; C3-C4-O6-C7 -177°; C4-O6-C7-C8 -49°; N2 on C3 axial; C4 on C3 equatorial; N16 on C15 axial | 0.076
- 3: H20-N1-N2-C3 94°; N1-N2-C3-C4 -53°; N2-C3-C4-O5 149°; C3-C4-O6-C7 179°; C4-O6-C7-C8 47° | 0.179
- 4: H20-N1-N2-C3 42°; N1-N2-C3-C4 -61°; N2-C3-C4-O5 -18°; C3-C4-O6-C7 163°; C4-O6-C7-C8 112° | 0.256
- 5: H20-N1-N2-C3 79°; N1-N2-C3-C4 61°; N2-C3-C4-O5 16°; C3-C4-O6-C7 -169°; C4-O6-C7-C8 -98° | 0.279

## NN[C@]1(C(=O)Oc2ccnnn2)CC[C@H](NO)CC1

- 1: H20-N1-N2-C3 145°; N1-N2-C3-C4 50°; N2-C3-C4-O5 -147°; C3-C4-O6-C7 177°; C4-O6-C7-C8 47°; N2 on C3 axial; C4 on C3 equatorial; N16 on C15 equatorial | 0.000
- 2: H20-N1-N2-C3 98°; N1-N2-C3-C4 -50°; N2-C3-C4-O5 147°; C3-C4-O6-C7 -177°; C4-O6-C7-C8 -46°; N2 on C3 axial; C4 on C3 equatorial; N16 on C15 equatorial | 0.042
- 3: H20-N1-N2-C3 -39°; N1-N2-C3-C4 61°; N2-C3-C4-O5 7°; C3-C4-O6-C7 -179°; C4-O6-C7-C8 47°; N2 on C3 axial; C4 on C3 equatorial; N16 on C15 equatorial | 0.072
- 4: H20-N1-N2-C3 147°; N1-N2-C3-C4 48°; N2-C3-C4-O5 -145°; C3-C4-O6-C7 -175°; C4-O6-C7-C8 -48° | 0.151
- 5: H20-N1-N2-C3 89°; N1-N2-C3-C4 -57°; N2-C3-C4-O5 -15°; C3-C4-O6-C7 174°; C4-O6-C7-C8 -40° | 0.205